Geometry (computed, gas phase, Å, at the energy minimum):

**C1CC[C@@H]2CCC[C@@H]3OCCCC[C@]23CC1, C15H26O**

42
C1CC[C@@H]2CCC[C@@H]3OCCCC[C@]23CC1 C15H26O
C -1.1889 2.3335 -1.9322
C -1.5690 2.8166 -0.5370
C -0.5419 2.4681 0.5392
C -0.5468 1.0351 1.0719
C 0.3917 0.9442 2.2775
C 0.2944 -0.4058 2.9711
C 0.5714 -1.5308 1.9843
C -0.3721 -1.4258 0.7952
O -0.3064 -2.5463 -0.0826
C 0.9463 -3.1629 -0.3126
C 2.0349 -2.2547 -0.8923
C 1.4947 -1.0303 -1.6236
C 1.0604 0.0965 -0.6814
C -0.2900 -0.0836 0.0244
C -1.4490 -0.1076 -0.9941
C -1.4006 0.8349 -2.1987
H -0.1421 2.6003 -2.0985
H -1.7568 2.8974 -2.6741
H -2.5527 2.4321 -0.2525
H -1.6640 3.9039 -0.5679
H 0.4575 2.7213 0.1707
H -0.7138 3.1181 1.4012
H -1.5604 0.8463 1.4526
H 1.4233 1.1249 1.9620
H 0.1408 1.7437 2.9779
H 0.9890 -0.4605 3.8104
H -0.7120 -0.5262 3.3823
H 0.4295 -2.5034 2.4590
H 1.6123 -1.4753 1.6619
H -1.3920 -1.4744 1.1949
H 1.3092 -3.6495 0.5976
H 0.7101 -3.9491 -1.0281
H 2.6382 -2.8573 -1.5743
H 2.7126 -1.9170 -0.1053
H 2.2862 -0.6400 -2.2662
H 0.6727 -1.3227 -2.2797
H 1.8531 0.2370 0.0585
H 1.0221 1.0249 -1.2508
H -1.5308 -1.1214 -1.3867
H -2.3736 0.0703 -0.4364
H -2.3517 0.7048 -2.7197
H -0.6358 0.4907 -2.8977

Rotational constants (GHz): 0.777, 0.496, 0.372

**C1CC[C@@H]2CCC[C@H]3OCCCC[C@@]23CC1, C15H26O**

42
C1CC[C@@H]2CCC[C@H]3OCCCC[C@@]23CC1 C15H26O
C -1.2673 -1.8315 2.6260
C -2.4291 -1.4652 1.7160
C -2.0629 -1.3265 0.2400
C -1.3716 -0.0077 -0.1401
C -1.6225 0.3009 -1.6187
C -1.0016 -0.7670 -2.5247
C 0.3360 -1.2679 -1.9612
C 1.0021 -0.2019 -1.1100
O 1.2318 0.9096 -1.9723
C 2.4490 1.5969 -1.7522
C 2.3459 2.6425 -0.6608
C 1.8408 2.0810 0.6628
C 0.3918 1.5870 0.5924
C 0.1563 0.1293 0.1563
C 0.6535 -0.8292 1.2538
C -0.1035 -0.8498 2.5852
H -0.8970 -2.8237 2.3489
H -1.6320 -1.9132 3.6524
H -2.8765 -0.5261 2.0571
H -3.2027 -2.2296 1.8166
H -2.9890 -1.3713 -0.3396
H -1.4757 -2.1939 -0.0710
H -1.8722 0.7690 0.4486
H -1.1861 1.2694 -1.8624
H -2.6966 0.3729 -1.8004
H -0.8486 -0.3492 -3.5186
H -1.6839 -1.6107 -2.6374
H 0.1850 -2.1556 -1.3451
H 1.0131 -1.5511 -2.7667
H 1.9780 -0.5684 -0.7687
H 2.7070 2.0657 -2.7020
H 3.2376 0.8744 -1.5089
H 1.6676 3.4324 -0.9919
H 3.3308 3.0976 -0.5284
H 2.5095 1.2863 1.0058
H 1.9022 2.8690 1.4153
H -0.0766 1.7097 1.5708
H -0.1582 2.2425 -0.0874
H 0.6779 -1.8492 0.8567
H 1.6968 -0.5725 1.4514
H -0.4617 0.1506 2.8411
H 0.6025 -1.1252 3.3712

Rotational constants (GHz): 0.831, 0.464, 0.357

**C1CC[C@H]2CCCC[C@@H]2C1, C10H18**

28
C1CC[C@H]2CCCC[C@@H]2C1 C10H18
C 1.5013 1.5985 1.4654
C 0.0508 1.9148 1.8133
C -0.8709 1.6040 0.6395
C -0.7284 0.1588 0.1747
C -1.6469 -0.1534 -1.0018
C -1.5015 -1.5983 -1.4655
C -0.0512 -1.9158 -1.8123
C 0.8706 -1.6040 -0.6390
C 0.7283 -0.1586 -0.1747
C 1.6477 0.1541 1.0007
H 1.8312 2.2672 0.6646
H 2.1483 1.7889 2.3232
H -0.2506 1.3112 2.6748
H -0.0502 2.9604 2.1087
H -0.6265 2.2667 -0.1980
H -1.9112 1.8045 0.9065
H -1.0117 -0.4968 1.0106
H -2.6831 0.0579 -0.7268
H -1.3965 0.5196 -1.8294
H -1.8325 -2.2662 -0.6647
H -2.1482 -1.7885 -2.3237
H 0.2506 -1.3138 -2.6747
H 0.0492 -2.9620 -2.1060
H 1.9108 -1.8046 -0.9060
H 0.6266 -2.2663 0.1993
H 1.0110 0.4967 -1.0112
H 2.6838 -0.0554 0.7241
H 1.3995 -0.5195 1.8283

Rotational constants (GHz): 2.453, 1.025, 0.776

**C1CC[C@@H]2CCCC[C@H]2COC1, C11H20O**

32
C1CC[C@@H]2CCCC[C@H]2COC1 C11H20O
C 2.7474 -0.2812 -0.0047
C 2.0925 -0.9540 -1.2155
C 0.6481 -0.5512 -1.5269
C -0.2762 -0.5053 -0.3010
C -1.4353 -1.4951 -0.4089
C -2.2813 -1.5057 0.8588
C -2.7864 -0.1064 1.1927
C -1.6381 0.8939 1.2666
C -0.8178 0.9005 -0.0215
C 0.2753 1.9658 0.0150
O 1.3830 1.6023 0.8184
C 2.5709 1.2266 0.1362
H 3.8193 -0.4899 -0.0475
H 2.3924 -0.7284 0.9252
H 2.7022 -0.7589 -2.1012
H 2.1330 -2.0340 -1.0538
H 0.6457 0.4173 -2.0305
H 0.2495 -1.2577 -2.2585
H 0.3019 -0.7919 0.5823
H -2.0592 -1.2221 -1.2672
H -1.0419 -2.4945 -0.6107
H -1.6707 -1.8733 1.6892
H -3.1194 -2.1960 0.7515
H -3.3392 -0.1175 2.1334
H -3.4884 0.2147 0.4166
H -0.9757 0.6397 2.0997
H -2.0245 1.8968 1.4628
H -1.4875 1.1760 -0.8488
H 0.6194 2.2062 -0.9942
H -0.1426 2.8818 0.4403
H 2.6154 1.7229 -0.8398
H 3.3884 1.6183 0.7420

Rotational constants (GHz): 1.508, 0.723, 0.565

**C1CC[C@@H]2CCCC[C@@H]2NC1, C10H19N**

30
C1CC[C@@H]2CCCC[C@@H]2NC1 C10H19N
C 1.1032 0.2049 2.6304
C 0.9321 1.4704 1.7949
C -0.0388 1.3449 0.6210
C 0.5066 0.4144 -0.4711
C 0.1798 0.8903 -1.8904
C -1.2879 0.7095 -2.2539
C -1.6702 -0.7602 -2.1341
C -1.3863 -1.2597 -0.7242
C 0.0639 -1.0432 -0.2978
N 0.1801 -1.4808 1.0912
C 1.3647 -1.0754 1.8418
H 1.9223 0.3602 3.3377
H 0.1977 0.0334 3.2161
H 1.9054 1.7746 1.3968
H 0.6054 2.2769 2.4549
H -0.1934 2.3386 0.1931
H -1.0112 0.9995 0.9780
H 1.5971 0.4370 -0.3860
H 0.7842 0.3200 -2.6029
H 0.4793 1.9355 -1.9897
H -1.4713 1.0745 -3.2655
H -1.9134 1.3040 -1.5815
H -1.0915 -1.3411 -2.8589
H -2.7231 -0.9088 -2.3771
H -1.6255 -2.3226 -0.6340
H -2.0287 -0.7363 -0.0121
H 0.7078 -1.6397 -0.9656
H 0.0694 -2.4834 1.1278
H 1.5885 -1.8701 2.5544
H 2.2540 -0.9669 1.2068

Rotational constants (GHz): 1.999, 0.849, 0.683

**C1CC[C@@H]2CCCC[C@H]2NC1, C10H19N**

30
C1CC[C@@H]2CCCC[C@H]2NC1 C10H19N
C 0.3486 -2.5322 -1.2455
C -1.1016 -2.0418 -1.3400
C -1.3212 -0.5599 -1.0453
C -0.6661 0.0008 0.2218
C -1.4942 1.1949 0.7080
C -0.9062 1.8884 1.9277
C 0.5178 2.3415 1.6421
C 1.3607 1.1543 1.2035
C 0.7850 0.4392 -0.0154
N 1.6731 -0.6796 -0.3055
C 1.4070 -1.4679 -1.5057
H 0.4870 -3.3575 -1.9463
H 0.5500 -2.9268 -0.2491
H -1.7182 -2.6341 -0.6608
H -1.4858 -2.2381 -2.3433
H -2.3996 -0.3932 -0.9817
H -0.9818 0.0415 -1.8941
H -0.6578 -0.7654 1.0065
H -1.5734 1.9180 -0.1122
H -2.5096 0.8529 0.9177
H -1.5304 2.7354 2.2169
H -0.8991 1.1930 2.7724
H 0.5053 3.0972 0.8508
H 0.9594 2.8103 2.5224
H 2.3822 1.4736 0.9784
H 1.4274 0.4268 2.0170
H 0.7555 1.1572 -0.8562
H 2.6174 -0.3202 -0.3505
H 1.1265 -0.8446 -2.3678
H 2.3422 -1.9638 -1.7657

Rotational constants (GHz): 1.998, 0.823, 0.629